Bonds broken and formed, calculated (isolated molecules, 298.15 K, bond dissociation enthalpies in kJ/mol, machine-learned potential, ±1.8 kJ/mol)

COCCC=N + hydrogen bromide (Br) → N=CBr + CCOC; broken C-C in COCCC=N 375, Br-H in hydrogen bromide (Br) 365; formed C-Br in N=CBr 298, C-H in CCOC 429; ΔH 740 - 727 = 13 kJ/mol